# Conformers (computed, isolated molecules, atoms numbered as in the SMILES, hydrogens last, from a machine-learned potential, ±0.4 kJ/mol)

## C#C[C@H]1C[C@H]2CCC[C@@H](O)N[C@]2(S(C)(=O)=O)O1

conformer: shape | ΔE (kJ/mol)
1: C8-C9-O10-H30 71°; N11-C12-S13-C14 -62°; hydrogen bond O10-H···O15 1.86 Å | 0.0
2: C8-C9-O10-H30 80°; N11-C12-S13-C14 -63°; hydrogen bond O10-H···O16 1.89 Å | 11.1
3: C8-C9-O10-H30 71°; N11-C12-S13-C14 -169°; hydrogen bond O10-H···O16 1.95 Å | 11.4
4: C8-C9-O10-H30 66°; N11-C12-S13-C14 -77°; hydrogen bond O10-H···O16 2.21 Å | 15.8
5: C8-C9-O10-H30 -68°; N11-C12-S13-C14 -61° | 21.1

## CC[C@H]1CCC=C[C@H]1CC#N

1: C1-C2-C3-C4 55°; C7-C8-C9-C10 -179° | 0.0
2: C1-C2-C3-C4 177°; C7-C8-C9-C10 -57° | 0.1
3: C1-C2-C3-C4 73°; C7-C8-C9-C10 -57° | 1.4
4: C1-C2-C3-C4 68°; C7-C8-C9-C10 64° | 3.5
5: C1-C2-C3-C4 168°; C7-C8-C9-C10 -155° | 3.9

## CC[C@H]1CCC=C[C@@H]1CC#N

1: C1-C2-C3-C4 67°; C7-C8-C9-C10 -66° | 0.0
2: C1-C2-C3-C4 165°; C7-C8-C9-C10 171° | 0.2
3: C1-C2-C3-C4 68°; C7-C8-C9-C10 62° | 0.3
4: C1-C2-C3-C4 -66°; C7-C8-C9-C10 -66° | 1.5
5: C1-C2-C3-C4 -66°; C7-C8-C9-C10 59° | 2.0

## CC(=O)/C(CS)=N/O

1: C1-C2-C4-C5 175°; C2-C4-C5-S6 -95°; C4-C5-S6-H14 -66°; C4-N7-O8-H15 179° | 0.0
2: C1-C2-C4-C5 -180°; C2-C4-C5-S6 -79°; C4-C5-S6-H14 71°; C4-N7-O8-H15 180° | 0.2

15
CC(=O)/C(CS)=N/O conformer 1, 0.0 kJ/mol
C -0.607 1.839 -1.344
C -0.621 0.350 -1.147
O -1.277 -0.396 -1.843
C 0.202 -0.234 -0.038
C 0.106 -1.693 0.246
S -1.087 -2.026 1.579
N 0.926 0.602 0.612
O 1.629 -0.024 1.637
H 0.412 2.192 -1.491
H -1.223 2.082 -2.202
H -0.989 2.332 -0.452
H 1.075 -2.104 0.508
H -0.292 -2.197 -0.630
H -0.379 -1.426 2.542
H 2.126 0.702 2.023

15
CC(=O)/C(CS)=N/O conformer 2, 0.2 kJ/mol
C -0.804 -0.884 -1.921
C -0.687 0.203 -0.892
O -1.147 1.314 -1.059
C 0.023 -0.089 0.392
C 0.126 1.002 1.403
S 1.449 2.176 0.976
N 0.512 -1.271 0.495
O 1.174 -1.461 1.699
H 0.179 -1.273 -2.174
H -1.381 -1.715 -1.518
H -1.295 -0.478 -2.800
H -0.815 1.540 1.463
H 0.384 0.596 2.375
H 0.804 2.710 -0.068
H 1.477 -2.370 1.630

## CC(C)(C)[SiH2]OCc1ccccc1

1: C1-C2-Si5-O6 54°; C2-Si5-O6-C7 110°; Si5-O6-C7-C8 -79°; O6-C7-C8-C9 -70° | 0.0
2: C1-C2-Si5-O6 175°; C2-Si5-O6-C7 73°; Si5-O6-C7-C8 -108°; O6-C7-C8-C9 -32° | 0.3
3: C1-C2-Si5-O6 60°; C2-Si5-O6-C7 -177°; Si5-O6-C7-C8 -70°; O6-C7-C8-C9 -58° | 1.7
4: C1-C2-Si5-O6 -176°; C2-Si5-O6-C7 -138°; Si5-O6-C7-C8 83°; O6-C7-C8-C9 -118° | 2.8
5: C1-C2-Si5-O6 -56°; C2-Si5-O6-C7 -165°; Si5-O6-C7-C8 84°; O6-C7-C8-C9 55° | 2.8

## O=CC/C=C\c1cccc(CO)c1

1: O1-C2-C3-C4 120°; C2-C3-C4-C5 -102°; C4-C5-C6-C7 -134°; C9-C10-C11-O12 115°; C10-C11-O12-H24 63°; hydrogen bond O12-H···O1 2.26 Å | 0.0
2: O1-C2-C3-C4 12°; C2-C3-C4-C5 -102°; C4-C5-C6-C7 -136°; C9-C10-C11-O12 -54°; C10-C11-O12-H24 -56° | 6.4
3: O1-C2-C3-C4 120°; C2-C3-C4-C5 -102°; C4-C5-C6-C7 -143°; C9-C10-C11-O12 -1°; C10-C11-O12-H24 179° | 7.2
4: O1-C2-C3-C4 119°; C2-C3-C4-C5 -101°; C4-C5-C6-C7 -146°; C9-C10-C11-O12 -18°; C10-C11-O12-H24 174° | 7.4
5: O1-C2-C3-C4 13°; C2-C3-C4-C5 -103°; C4-C5-C6-C7 -133°; C9-C10-C11-O12 23°; C10-C11-O12-H24 -171° | 10.0